Isomers (calculated, isolated molecules, 298.15 K):

C10H15N7O (±0.03 eV):

isomer	relative enthalpy (eV)
CC(=O)Nc1n[nH]cc1Cc1nnc(N(C)C)[nH]1	0.000
CCN1C[C@](C)(N)c2c1n[nH]c2Cc1nnon1	2.978

C9H9FN2O2 (±0.03 eV):

isomer	relative enthalpy (eV)
NC(=O)CNC(=O)c1cccc(F)c1	0.000
O=C(Nc1ccc(F)cc1)N[C@H]1CO1	1.679
NCC(=O)O/N=C/c1ccc(F)cc1	2.529
O=C(Oc1cnncc1F)C1CCC1	3.130
O=[N+]([O-])c1ccc(/C=N/CCF)cc1	4.204
C/N=C(/CF)c1ccc([N+](=O)[O-])cc1	4.438

C16H16N6O2 (±0.015 eV):

isomer	relative enthalpy (eV)
O=C(Nc1[nH]nnc1/N=C/c1ccc2cocc2c1)[C@H]1CCNC1	0.000
O=C(Nc1[nH]nnc1/N=C\c1ccc2cocc2c1)[C@H]1CCNC1	0.224

C12H13N (±0.01 eV):

isomer	relative enthalpy (eV)
N#C[C@H]1CCC[C@@H]1c1ccccc1	0.000
N#C[C@H]1CCC[C@H]1c1ccccc1	0.020

C11H11Cl (±0.02 eV):

isomer	relative enthalpy (eV)
Cc1ccc(C#CCCCl)cc1	0.000
CCC=C=Cc1ccc(Cl)cc1	0.026
Cc1ccc(C=C=CCCl)cc1	0.026
ClCCC=C=Cc1ccccc1	0.091
CC=C=CCc1ccc(Cl)cc1	0.176

C13H19FO2 (±0.03 eV):

isomer	relative enthalpy (eV)
CC[C@H](CO)C[C@H](CO)c1cccc(F)c1	0.000
CCOC[C@H](C)c1ccc(F)c(CCO)c1	0.221

C11H15NO3 (±0.03 eV):

isomer	relative enthalpy (eV)
NC(=O)[C@H](O)[C@@H](O)CCc1ccccc1	0.000
C#C[C@H]1CC[C@@H](C(=O)O)[C@@H](NC(C)=O)C1	0.969
CN(C)[C@H](COc1ccccc1)C(=O)O	1.066
CC[C@H]1CC[C@@H](C(=O)OC)c2cnoc21	1.631
CC(C)(C)c1cc(CO)cc([N+](=O)[O-])c1	3.268
CCC[C@H](CO)c1ccc([N+](=O)[O-])cc1	3.353

C10H18O2 (±0.01 eV):

isomer	relative enthalpy (eV)
C=C[C@H](CCO)C[C@@H](C=C)OC	0.000
C=C[C@H](CCO)C[C@H](C=C)OC	0.074